# Calculated bond strengths (isolated molecules, 298.15 K, from a machine-learned potential, ±2 kJ/mol)

## CC(=O)NC1CC(C=O)CCC1=O

bond  radicals formed                                   bond dissociation enthalpy (kJ/mol)
C-C   [CH3] (methyl radical) + O=[C]NC1CC(C=O)CCC1=O    374.6
C-N   C[C]=O (acetyl radical) + [NH]C1CC(C=O)CCC1=O     414.5
C-N   CC([NH])=O + O=CC1C[CH]C(=O)CC1                   382.2
C-C   CC(=O)NC1C[CH]CCC1=O + [CH]=O (formyl radical)    346.8
C-H   [CH2]C(=O)NC1CC(C=O)CCC1=O + [H] (hydrogen atom)  411.6
N-H   CC(=O)[N]C1CC(C=O)CCC1=O + [H] (hydrogen atom)    460.6
C-H   CC(=O)N[C]1CC(C=O)CCC1=O + [H] (hydrogen atom)    343.7
C-H   CC(=O)NC1[CH]C(C=O)CCC1=O + [H] (hydrogen atom)   420.5
C-H   CC(=O)NC1C[C](C=O)CCC1=O + [H] (hydrogen atom)    369.0
C-H   CC(=O)NC1CC([C]=O)CCC1=O + [H] (hydrogen atom)    378.1
C-H   CC(=O)NC1CC(C=O)[CH]CC1=O + [H] (hydrogen atom)   417.6
C-H   CC(=O)NC1CC(C=O)C[CH]C1=O + [H] (hydrogen atom)   386.4

## CC(=O)NC1CC(Cl)CCC1=O

bond  radicals formed                                  bond dissociation enthalpy (kJ/mol)
C-C   [CH3] (methyl radical) + O=[C]NC1CC(Cl)CCC1=O    372.8
C-N   C[C]=O (acetyl radical) + [NH]C1CC(Cl)CCC1=O     408.9
C-N   CC([NH])=O + O=C1[CH]CC(Cl)CC1                   378.3
C-Cl  CC(=O)NC1C[CH]CCC1=O + [Cl] (chlorine atom)      355.2
C-H   [CH2]C(=O)NC1CC(Cl)CCC1=O + [H] (hydrogen atom)  411.7
N-H   CC(=O)[N]C1CC(Cl)CCC1=O + [H] (hydrogen atom)    459.6
C-H   CC(=O)N[C]1CC(Cl)CCC1=O + [H] (hydrogen atom)    339.3
C-H   CC(=O)NC1[CH]C(Cl)CCC1=O + [H] (hydrogen atom)   416.4
C-H   CC(=O)NC1C[C](Cl)CCC1=O + [H] (hydrogen atom)    406.7
C-H   CC(=O)NC1CC(Cl)[CH]CC1=O + [H] (hydrogen atom)   411.6
C-H   CC(=O)NC1CC(Cl)C[CH]C1=O + [H] (hydrogen atom)   389.9